Deprotonation enthalpy by substituent, computed (isolated molecules, 298.15 K, from a machine-learned potential, ±0.6 kcal/mol):

substituent: molecule, product, deprotonation enthalpy (kcal/mol)
ethynyl: C#Cc1ccc2c(N(C)C)c[nH]c2c1, C#Cc1ccc2c(N(C)C)c[n-]c2c1, 344.5
hydroxymethyl: CN(C)c1c[nH]c2cc(CO)ccc12, CN(C)c1c[n-]c2cc(CO)ccc12, 345.6
isopropyl: CC(C)c1ccc2c(N(C)C)c[nH]c2c1, CC(C)c1ccc2c(N(C)C)c[n-]c2c1, 350.0
carbamoyl: CN(C)c1c[nH]c2cc(C(N)=O)ccc12, CN(C)c1c[n-]c2cc(C(N)=O)ccc12, 342.9
ethyl: CCc1ccc2c(N(C)C)c[nH]c2c1, CCc1ccc2c(N(C)C)c[n-]c2c1, 350.3